**Conformers, calculated (isolated molecules, atoms numbered as in the SMILES, hydrogens last, ±0.4 kJ/mol)**

N#Cc1ccccc1C(=O)C[N+](=O)[O-]

| conformer | shape | ΔE (kJ/mol) |
| --- | --- | --- |
| 1 | C7-C8-C9-O10 -10°; C8-C9-C11-N12 -171°; C9-C11-N12-O13 -94° | 0.00 |
| 2 | C7-C8-C9-O10 -33°; C8-C9-C11-N12 -50°; C9-C11-N12-O13 -24° | 1.82 |
| 3 | C7-C8-C9-O10 -37°; C8-C9-C11-N12 -48°; C9-C11-N12-O13 151° | 1.94 |
| 4 | C7-C8-C9-O10 -152°; C8-C9-C11-N12 46°; C9-C11-N12-O13 48° | 4.47 |

CC(=O)OCC(=O)OCC(C)C

| conformer | shape | ΔE (kJ/mol) |
| --- | --- | --- |
| 1 | C1-C2-O4-C5 176°; C2-O4-C5-C6 -73°; O4-C5-C6-O7 175°; C5-C6-O8-C9 179°; C6-O8-C9-C10 -82° | 0.00 |
| 2 | C1-C2-O4-C5 173°; C2-O4-C5-C6 -73°; O4-C5-C6-O7 -5°; C5-C6-O8-C9 180°; C6-O8-C9-C10 -84° | 0.31 |
| 3 | C1-C2-O4-C5 176°; C2-O4-C5-C6 -72°; O4-C5-C6-O7 -8°; C5-C6-O8-C9 179°; C6-O8-C9-C10 -180° | 0.49 |
| 4 | C1-C2-O4-C5 175°; C2-O4-C5-C6 -72°; O4-C5-C6-O7 -7°; C5-C6-O8-C9 179°; C6-O8-C9-C10 -84° | 0.50 |
| 5 | C1-C2-O4-C5 -176°; C2-O4-C5-C6 74°; O4-C5-C6-O7 -179°; C5-C6-O8-C9 -178°; C6-O8-C9-C10 169° | 2.44 |